Geometry, calculated (gas phase, Å, at the energy minimum):

C[C@@H]1OCC[C@@]2(Sc3snnc3/C=N\O)CON[C@@H]12, C10H14N4O3S2:

33
C10H14N4O3S2
C 0.161 0.822 -0.902
C -0.145 2.325 -0.882
O -2.209 -0.715 -1.306
N -0.660 1.443 1.227
C 1.827 -1.100 2.370
H -2.138 0.923 -2.552
C -0.143 0.128 -2.221
H -0.298 -0.557 0.741
H 1.045 -1.591 2.935
H -2.623 1.057 -0.344
H -2.482 -1.620 1.112
S 1.952 0.759 -0.469
N 2.411 -2.966 0.929
H 0.276 1.469 1.630
C -1.642 -0.045 -2.412
H 0.293 0.687 -3.051
O 3.440 0.417 2.255
H -1.844 -0.659 -3.288
C 2.225 -0.940 -0.158
H 3.774 1.094 2.850
H 0.753 2.932 -1.027
H -2.859 -0.062 1.876
S 2.654 -2.073 -1.348
H -0.872 2.585 -1.652
C -2.155 0.087 -0.137
C -2.914 -0.632 0.951
N 2.695 -3.350 -0.269
H -3.956 -0.754 0.666
C -0.701 0.344 0.276
N 2.395 -0.133 2.986
O -0.730 2.617 0.394
C 2.163 -1.626 1.039
H 0.307 -0.866 -2.219

Rotational constants (GHz): 0.459, 0.277, 0.241

C(=N/[C@@]12CCCN[C@@H]1CSCC2)/c1nnn[nH]1, C10H16N6S:

33
C10H16N6S
H 2.765 1.089 -0.594
H 1.555 -1.142 1.102
N -0.203 -0.934 4.157
C 2.504 0.608 0.349
C -0.702 -1.752 2.193
N -0.053 -0.763 2.838
H -0.628 0.266 -3.797
N -1.754 1.140 -0.690
H 1.161 0.653 -2.156
N -1.249 -2.530 3.115
C -0.899 -2.104 0.770
H 2.169 -1.328 -0.514
C -1.532 1.293 -2.125
C 0.468 -0.178 -1.994
H -1.475 -0.784 -2.663
H 3.432 0.350 0.856
H -1.489 -3.016 0.720
C -0.556 0.823 0.086
N -0.545 -1.599 -0.344
H -0.929 0.558 1.073
C 0.260 -0.378 -0.483
C -0.830 0.093 -2.739
C 1.648 -0.630 0.147
H 0.486 0.034 2.499
H -0.939 2.197 -2.288
H -0.357 2.859 0.707
H -2.436 0.407 -0.543
H -2.501 1.467 -2.592
S 1.663 1.822 1.389
N -0.923 -1.998 4.310
C 0.274 2.089 0.267
H 0.948 -1.079 -2.380
H 0.664 2.470 -0.677

Rotational constants (GHz): 0.656, 0.363, 0.294

C(=N\[C@@]12CCCN[C@H]1CSCC2)/c1nnn[nH]1, C10H16N6S:

33
C10H16N6S
C 1.678 -0.379 -1.645
H -0.974 -1.574 -2.182
C 0.008 -1.230 1.011
H 1.551 3.080 0.471
H 2.735 -0.193 -1.844
C -1.201 0.542 -1.823
N 0.161 -3.188 2.536
H -2.491 -2.556 0.995
H -1.912 1.609 0.623
C -0.817 -0.632 -2.708
H 1.604 -1.320 -1.101
C -0.875 1.779 0.326
C 1.095 0.775 -0.842
H 1.029 -0.929 1.228
H 2.855 1.052 0.124
H -1.418 -0.649 -3.615
C -0.402 0.584 -0.515
C -0.497 -2.416 1.696
H 2.115 2.305 1.959
S 0.900 -0.537 -3.266
H -0.062 1.195 2.240
H 1.132 1.669 -1.486
H -1.051 1.476 -2.368
H -0.311 2.924 2.060
N -1.857 -3.999 2.323
N -0.782 -0.632 0.212
H -0.859 2.661 -0.320
C 0.015 2.025 1.536
N -0.714 -4.160 2.904
C 1.462 2.179 1.097
H -2.258 0.467 -1.559
N 1.877 0.978 0.375
N -1.736 -2.906 1.559

Rotational constants (GHz): 0.609, 0.300, 0.249

C/N=C(/CC#N)CC(C)(C)C, C9H16N2:

27
C9H16N2
H -0.950 -2.270 2.256
H -1.937 -1.213 1.238
H 0.077 0.167 -2.878
H -0.706 2.847 -0.405
H -0.225 1.173 1.274
C -1.288 -0.341 3.002
H 2.555 -0.630 0.053
H 0.909 2.567 -1.061
H -1.894 -0.698 -0.853
C 2.323 -1.654 0.346
C 0.300 0.515 0.578
H 0.433 -1.100 -1.705
H -2.172 0.712 -1.864
H 2.333 -2.279 -0.546
C 0.494 -0.027 -1.889
C -0.277 0.762 -0.835
H -2.329 0.854 -0.113
H 1.546 0.259 -1.908
H 3.107 -2.023 1.004
N -1.452 0.405 3.869
N 1.055 -1.837 1.022
C -1.754 0.382 -0.912
H -0.500 2.489 -2.122
C -0.135 2.256 -1.121
C 0.202 -0.897 1.108
C -1.059 -1.255 1.882
H 1.342 0.835 0.581

Rotational constants (GHz): 1.261, 0.849, 0.611

C/N=C(\CC#N)CC(C)(C)C, C9H16N2:

27
C9H16N2
H -1.455 1.411 0.086
H 1.239 0.775 2.578
H -0.849 -2.072 1.286
H 0.561 1.996 1.504
H -2.042 -0.255 0.026
H 0.563 2.032 -0.992
H -2.286 -0.299 2.426
C 0.606 1.174 -1.659
H -0.462 -1.942 -3.654
H 0.469 -1.651 2.388
H 1.606 0.713 0.865
C 0.152 -1.297 -3.032
N 3.069 0.291 -1.725
C -1.145 0.361 0.070
H 0.438 -0.418 -3.615
C -0.372 0.091 -1.192
C 0.819 0.937 1.585
H 0.733 -1.643 0.642
H -1.708 1.367 2.532
H 0.327 1.516 -2.657
C -1.395 0.321 2.527
C -0.410 0.050 1.392
C 0.011 -1.416 1.426
N -0.583 -0.995 -1.817
H 1.062 -1.841 -2.777
C 1.986 0.696 -1.704
H -0.935 0.102 3.491

Rotational constants (GHz): 1.607, 0.757, 0.638